Enthalpies of isomers (computed, gas phase, 298.15 K)

**C11H15ClOSi (±0.6 kcal/mol)**

isomer: ΔH relative to the lowest isomer listed (kcal/mol)
C[Si](C)(C)[C@H]1O[C@@H]1c1ccc(Cl)cc1: 41.5
C[Si](C)(C)C(=O)Cc1ccc(Cl)cc1: 21.7
C[Si](C)(C)CC(=O)c1ccc(Cl)cc1: 9.8
C[Si](C)(C)O/C=C\c1ccc(Cl)cc1: 0.0

**C7H8N2Si (±0.5 kcal/mol)**

N#CC[SiH2]c1ccncc1: 5.7
N#C[SiH2]Cc1ccncc1: 0.0

**C8H11F2N5O2S (±0.8 kcal/mol)**

N[C@H]1[C@@H](NC(=O)Nc2conn2)CS[C@@H]1C(F)F: 11.3
O=C(N[C@H]1CC[C@@](O)(C(F)F)SC1)c1nnn[nH]1: 0.0

**C6H7NO2 (±0.19 kcal/mol)**

CC(=O)[C@H]1O[C@H]1CC#N: 0.4
CC(=O)[C@H]1O[C@@H]1CC#N: 0.0

**C15H14O2 (±0.3 kcal/mol)**

c1ccc(O[C@H](c2ccccc2)[C@@H]2CO2)cc1: 0.1
c1ccc(O[C@H](c2ccccc2)[C@H]2CO2)cc1: 0.0

**C18H21NO2S (±0.3 kcal/mol)**

O=C(NC#C[C@H]1CC[C@H]2COCS[C@H]2CC1)c1ccccc1: 1.4
O=C(NC#C[C@H]1CC[C@@H]2COCS[C@H]2CC1)c1ccccc1: 1.4
O=C(NC#C[C@H]1CC[C@@H]2COCS[C@@H]2CC1)c1ccccc1: 0.9
O=C(NC#C[C@H]1CC[C@H]2COCS[C@@H]2CC1)c1ccccc1: 0.0